## Electron affinities of radicals (computed, gas phase, 298.15 K, ±2 kJ/mol)

radical	anion	electron affinity (kJ/mol)
N#CCNc1cccc(C[NH])c1	N#CCNc1cccc(C[NH-])c1	114
N#C[CH]Nc1cccc(CN)c1	N#C[CH-]Nc1cccc(CN)c1	144
N#C[CH]Nc1cccc(CO)c1	N#C[CH-]Nc1cccc(CO)c1	149
N#C[CH]Nc1cccc(C=O)c1	N#C[CH-]Nc1cccc(C=O)c1	165
N#C[CH]Nc1cccc(C(N)=O)c1	N#C[CH-]Nc1cccc(C(N)=O)c1	171
N#CC[N]c1cccc(CN)c1	N#CC[N-]c1cccc(CN)c1	225
N#CCNc1cccc(C[O])c1	N#CCNc1cccc(C[O-])c1	230
N#CC[N]c1cccc(CO)c1	N#CC[N-]c1cccc(CO)c1	234
N#CC[N]c1cccc(C(N)=O)c1	N#CC[N-]c1cccc(C(N)=O)c1	243
N#CC[N]c1cccc(C=O)c1	N#CC[N-]c1cccc(C=O)c1	258
N#CCNc1cccc(C([NH])=O)c1	N#CCNc1cccc(C([NH-])=O)c1	312